Electron affinities of radicals, computed (gas phase, 298.15 K, from a machine-learned potential, ±0.02 eV)

| radical | anion | electron affinity (eV) |
| --- | --- | --- |
| CC(=O)N[CH]C(=O)NCC(C)C | CC(=O)N[CH-]C(=O)NCC(C)C | 1.483 |
| CC(C)(C)COC(=O)N[CH]C#N | CC(C)(C)COC(=O)N[CH-]C#N | 1.634 |
| [CH2]C(=O)NCC(=O)NCC(C)C | [CH2-]C(=O)NCC(=O)NCC(C)C | 2.129 |
| C#CCCC[S] | C#CCCC[S-] | 2.195 |
| [C]#CCCCS | [C-]#CCCCS | 3.133 |
| CC(=O)NCC(=O)[N]CC(C)C | CC(=O)NCC(=O)[N-]CC(C)C | 3.219 |
| CC(=O)[N]CC(=O)NCC(C)C | CC(=O)[N-]CC(=O)NCC(C)C | 3.285 |
| CC(C)(C)COC(=O)[N]CC#N | CC(C)(C)COC(=O)[N-]CC#N | 3.417 |